Reaction enthalpies from bond strengths (calculated, gas phase, 298.15 K, bond dissociation enthalpies in kcal/mol, from a machine-learned potential, ±0.6 kcal/mol)

Nc1ccc(C(=S)Cc2ccco2)cc1 + Cl → Nc1ccc(C(=S)Cc2cc(Cl)co2)cc1 + [H][H]
Broken: C-H in Nc1ccc(C(=S)Cc2ccco2)cc1 119.7, Cl-H in Cl 103.0
Formed: C-Cl in Nc1ccc(C(=S)Cc2cc(Cl)co2)cc1 100.8, H-H in [H][H] 104.1
ΔH = 222.7 - 204.9 = 17.8 kcal/mol